## Computed conformers (isolated molecules, atoms numbered as in the SMILES, hydrogens last, ±0.4 kJ/mol)

### C[C@H](c1nccnc1C(=O)O)C(C)(C)C

conformer	shape	ΔE (kJ/mol)
1	C1-C2-C3-N4 -49°; N7-C8-C9-O10 -177°; C8-C9-O11-H22 -1°; C1-C2-C12-C13 170°; hydrogen bond O11-H···N7 1.90 Å	0.00
2	C1-C2-C3-N4 -43°; N7-C8-C9-O10 138°; C8-C9-O11-H22 178°; C1-C2-C12-C13 -175°	14.59
3	C1-C2-C3-N4 -55°; N7-C8-C9-O10 -145°; C8-C9-O11-H22 -178°; C1-C2-C12-C13 165°	14.86
4	C1-C2-C3-N4 -56°; N7-C8-C9-O10 -81°; C8-C9-O11-H22 -179°; C1-C2-C12-C13 47°	18.70

### C[C@H](c1nccnn1)[C@H]1C[C@@H]2CCCC[C@@H]2C[C@H]1Br

conformer	shape	ΔE (kJ/mol)
1	C1-C2-C3-N4 -65°; C1-C2-C9-C10 -177°; C2 on C9 equatorial; C12 on C11 axial; C15 on C16 equatorial; Br19 on C18 axial; C10 on C11 equatorial; C17 on C16 axial	0.00
2	C1-C2-C3-N4 -60°; C1-C2-C9-C10 61°; C2 on C9 equatorial; C12 on C11 axial; C15 on C16 equatorial; Br19 on C18 axial; C10 on C11 equatorial; C17 on C16 axial	13.31
3	C1-C2-C3-N4 117°; C1-C2-C9-C10 63°; C2 on C9 equatorial; C12 on C11 axial; C15 on C16 equatorial; Br19 on C18 axial; C10 on C11 equatorial; C17 on C16 axial	14.02
4	C1-C2-C3-N4 165°; C1-C2-C9-C10 -55°; C2 on C9 equatorial; C12 on C11 axial; C15 on C16 equatorial; Br19 on C18 axial; C10 on C11 equatorial; C17 on C16 axial	19.18
5	C1-C2-C3-N4 109°; C1-C2-C9-C10 -176°	24.22

### C[C@H](c1nccnn1)[C@@H]1C[C@H]2CCCC[C@H]2C[C@@H]1Br

conformer	shape	ΔE (kJ/mol)
1	C1-C2-C3-N4 -77°; C1-C2-C9-C10 -61°; C2 on C9 equatorial; C12 on C11 axial; C15 on C16 equatorial; Br19 on C18 axial; C10 on C11 equatorial; C17 on C16 axial	0.00
2	C1-C2-C3-N4 -53°; C1-C2-C9-C10 28°; C2 on C9 equatorial; C12 on C11 axial; C15 on C16 equatorial; Br19 on C18 axial; C10 on C11 equatorial; C17 on C16 axial	10.55
3	C1-C2-C3-N4 -16°; C1-C2-C9-C10 -168°; C2 on C9 equatorial; C12 on C11 axial; C15 on C16 equatorial; Br19 on C18 axial; C10 on C11 equatorial; C17 on C16 axial	11.41

### C[C@H](c1nccs1)[C@H](Cc1nnno1)OCc1cnncn1

conformer	shape	ΔE (kJ/mol)
1	C1-C2-C3-N4 -69°; C1-C2-C8-C9 -57°; C2-C8-C9-C10 -62°; C8-C9-C10-N11 88°; C2-C8-O15-C16 -162°	0.00
2	C1-C2-C3-N4 -55°; C1-C2-C8-C9 52°; C2-C8-C9-C10 170°; C8-C9-C10-N11 -11°; C2-C8-O15-C16 -94°	0.76
3	C1-C2-C3-N4 145°; C1-C2-C8-C9 -62°; C2-C8-C9-C10 178°; C8-C9-C10-N11 -30°; C2-C8-O15-C16 -104°	4.68
4	C1-C2-C3-N4 -76°; C1-C2-C8-C9 -56°; C2-C8-C9-C10 -65°; C8-C9-C10-N11 82°; C2-C8-O15-C16 -130°	6.30
5	C1-C2-C3-N4 -158°; C1-C2-C8-C9 49°; C2-C8-C9-C10 63°; C8-C9-C10-N11 -98°; C2-C8-O15-C16 -85°	6.68

### C[C@H](c1nccs1)[C@@H](Cc1nnno1)OCc1cnncn1

conformer	shape	ΔE (kJ/mol)
1	C1-C2-C3-N4 -67°; C1-C2-C8-C9 178°; C2-C8-C9-C10 -83°; C8-C9-C10-N11 122°; C2-C8-O15-C16 150°	0.00
2	C1-C2-C3-N4 161°; C1-C2-C8-C9 -59°; C2-C8-C9-C10 -180°; C8-C9-C10-N11 -133°; C2-C8-O15-C16 105°	1.75
3	C1-C2-C3-N4 -70°; C1-C2-C8-C9 -179°; C2-C8-C9-C10 177°; C8-C9-C10-N11 -103°; C2-C8-O15-C16 124°	2.91
4	C1-C2-C3-N4 -70°; C1-C2-C8-C9 -180°; C2-C8-C9-C10 70°; C8-C9-C10-N11 -77°; C2-C8-O15-C16 128°	3.82
5	C1-C2-C3-N4 -33°; C1-C2-C8-C9 -55°; C2-C8-C9-C10 -62°; C8-C9-C10-N11 -19°; C2-C8-O15-C16 103°	5.20

### C[C@H](c1nccs1)[C@H]1CCc2sccc2[C@H]1S[C@@H]1CCN[C@H]1Cl

conformer	shape	ΔE (kJ/mol)
1	C1-C2-C3-N4 117°; C1-C2-C8-C9 179°; C15-C16-S17-C18 45°; C16-S17-C18-C19 -142°	0.00
2	C1-C2-C3-N4 -70°; C1-C2-C8-C9 -176°; C15-C16-S17-C18 -59°; C16-S17-C18-C19 -73°	7.22
3	C1-C2-C3-N4 -34°; C1-C2-C8-C9 59°; C15-C16-S17-C18 -174°; C16-S17-C18-C19 -174°	12.47
4	C1-C2-C3-N4 -171°; C1-C2-C8-C9 -88°; C15-C16-S17-C18 -134°; C16-S17-C18-C19 59°	16.08
5	C1-C2-C3-N4 120°; C1-C2-C8-C9 179°; C15-C16-S17-C18 -105°; C16-S17-C18-C19 44°	20.80